Computed conformers (gas phase, atoms numbered as in the SMILES, hydrogens last, ±0.4 kJ/mol):

N#Cc1ccc([C@@H](C#N)CBr)cc1:

conformer: shape | relative energy (kJ/mol)
1: C5-C6-C7-C8 139°; C6-C7-C10-Br11 65° | 0.00
2: C5-C6-C7-C8 152°; C6-C7-C10-Br11 173° | 1.05

CC(=O)NC=C=CCCO:

1: C1-C2-N4-C5 -180°; C2-N4-C5-C6 -3°; C6-C7-C8-C9 -94°; C7-C8-C9-O10 70°; C8-C9-O10-H21 -64°; hydrogen bond O10-H···O3 1.93 Å | 0.00
2: C1-C2-N4-C5 180°; C2-N4-C5-C6 -16°; C6-C7-C8-C9 -18°; C7-C8-C9-O10 -71°; C8-C9-O10-H21 67°; hydrogen bond O10-H···O3 1.90 Å | 1.64
3: C1-C2-N4-C5 -178°; C2-N4-C5-C6 -180°; C6-C7-C8-C9 122°; C7-C8-C9-O10 63°; C8-C9-O10-H21 -176° | 9.78
4: C1-C2-N4-C5 178°; C2-N4-C5-C6 -180°; C6-C7-C8-C9 113°; C7-C8-C9-O10 175°; C8-C9-O10-H21 67° | 11.57
5: C1-C2-N4-C5 179°; C2-N4-C5-C6 -179°; C6-C7-C8-C9 125°; C7-C8-C9-O10 61°; C8-C9-O10-H21 69° | 11.91

N[C@@H](CCO)C(=O)NCO:

1: H11-N1-C2-C3 -31°; N1-C2-C3-C4 69°; C2-C3-C4-O5 -63°; C3-C4-O5-H18 173°; N1-C2-C6-O7 -170°; hydrogen bond N1-H···O5 2.09 Å; hydrogen bond O10-H···O7 2.24 Å | 0.00
2: H11-N1-C2-C3 -42°; N1-C2-C3-C4 -161°; C2-C3-C4-O5 -85°; C3-C4-O5-H18 50°; N1-C2-C6-O7 -164°; hydrogen bond O5-H···O7 1.80 Å | 0.92
3: H11-N1-C2-C3 -37°; N1-C2-C3-C4 -61°; C2-C3-C4-O5 -56°; C3-C4-O5-H18 -65°; N1-C2-C6-O7 -164°; hydrogen bond O10-H···O7 2.27 Å | 5.51
4: H11-N1-C2-C3 -179°; N1-C2-C3-C4 28°; C2-C3-C4-O5 49°; C3-C4-O5-H18 -72°; N1-C2-C6-O7 80°; hydrogen bond O5-H···N1 2.20 Å; hydrogen bond N8-H···O5 1.98 Å; hydrogen bond O10-H···O7 2.21 Å | 10.31
5: H11-N1-C2-C3 -168°; N1-C2-C3-C4 -178°; C2-C3-C4-O5 -71°; C3-C4-O5-H18 86°; N1-C2-C6-O7 146°; hydrogen bond O5-H···O7 2.00 Å; hydrogen bond O10-H···O5 2.09 Å | 13.15

C(=N/c1nnon1)/[C@@H]1CC[C@@H](CSc2cccc3ccncc23)C1:

1: C1-N2-C3-N4 -50°; N2-C1-C8-C9 -136°; C10-C11-C12-S13 -59°; C11-C12-S13-C14 -57°; C12-S13-C14-C15 110° | 0.00
2: C1-N2-C3-N4 53°; N2-C1-C8-C9 -108°; C10-C11-C12-S13 -62°; C11-C12-S13-C14 -55°; C12-S13-C14-C15 113° | 0.42
3: C1-N2-C3-N4 51°; N2-C1-C8-C9 -113°; C10-C11-C12-S13 -62°; C11-C12-S13-C14 -64°; C12-S13-C14-C15 -74° | 1.74
4: C1-N2-C3-N4 139°; N2-C1-C8-C9 -59°; C10-C11-C12-S13 179°; C11-C12-S13-C14 54°; C12-S13-C14-C15 -112° | 2.38
5: C1-N2-C3-N4 -61°; N2-C1-C8-C9 85°; C10-C11-C12-S13 178°; C11-C12-S13-C14 62°; C12-S13-C14-C15 -111° | 3.78